Electron affinities of radicals (computed, gas phase, 298.15 K, from a machine-learned potential, ±0.5 kcal/mol):

radical	anion	electron affinity (kcal/mol)
[NH]C(=O)c1ccccc1C(F)(F)F	[NH-]C(=O)c1ccccc1C(F)(F)F	75.2
[NH]C(=O)c1ccccc1C1CC1	[NH-]C(=O)c1ccccc1C1CC1	69.7
[NH]C(=O)c1ccccc1C=O	[NH-]C(=O)c1ccccc1C=O	78.7
[NH]C(=O)c1ccccc1CO	[NH-]C(=O)c1ccccc1CO	80.0
[NH]C(=O)c1ccccc1Cc1ccccc1	[NH-]C(=O)c1ccccc1Cc1ccccc1	73.1
[NH]C(=O)c1ccccc1N	[NH-]C(=O)c1ccccc1N	72.5
[NH]c1ccccc1C(N)=O	[NH-]c1ccccc1C(N)=O	58.6
NC(=O)c1ccccc1[S]	NC(=O)c1ccccc1[S-]	69.4
NCc1ccccc1C([O])=O	NCc1ccccc1C(=O)[O-]	87.6
[NH]Cc1ccccc1C1CC1	[NH-]Cc1ccccc1C1CC1	24.4
[NH]Cc1ccccc1Cc1ccccc1	[NH-]Cc1ccccc1Cc1ccccc1	29.0
[NH]Cc1ccccc1F	[NH-]Cc1ccccc1F	25.1
[NH]Cc1ccccc1[N+](=O)[O-]	[NH-]Cc1ccccc1[N+](=O)[O-]	34.0